## Geometry, calculated (gas phase, Å, at the energy minimum)

### CC(=O)NC[C@@H](C)OC(=O)C[C@H]1CO1, C9H15NO4

Rotational constants (GHz): 0.753, 0.575, 0.382

29
CC(=O)NC[C@@H](C)OC(=O)C[C@H]1CO1
H 3.84 -1.01 -0.63
H 2.80 2.14 -0.79
C -2.06 -1.51 -0.55
H -0.97 2.96 2.21
O 1.74 -1.08 -0.95
H 3.31 -1.46 -2.33
H -2.47 -0.47 1.71
C 2.19 0.20 -1.42
H 1.74 0.49 -2.37
O 0.40 1.00 1.00
N -1.11 -1.24 0.38
C 0.86 1.71 -0.03
H -2.09 -3.24 -1.78
H -2.36 1.97 2.65
H -0.51 -2.43 -1.76
H -1.52 1.40 0.37
C -1.29 1.95 2.44
C -1.58 -2.28 -1.76
C 2.27 1.29 -0.38
H -0.14 -1.39 0.14
H -1.88 -1.74 -2.65
C -1.02 1.04 1.26
C 3.09 -0.94 -1.41
C -1.40 -0.41 1.52
O 0.22 2.52 -0.65
H -0.76 1.60 3.32
H -0.86 -0.78 2.39
H 2.78 0.91 0.50
O -3.23 -1.18 -0.42

### CC(=O)NC[C@@H](C)OC(=O)CC=O, C8H13NO4

Rotational constants (GHz): 0.972, 0.674, 0.466

26
CC(=O)NC[C@@H](C)OC(=O)CC=O
H 2.27 -2.71 0.73
O -2.89 -1.88 -2.31
C 0.41 -1.58 0.69
C 0.48 1.73 0.49
H -2.46 0.90 -2.57
H -1.01 -0.12 -2.56
C -1.39 1.01 -0.76
H 0.84 1.12 2.51
H 2.49 1.30 -0.14
C 0.40 0.70 1.61
C -1.84 0.23 -1.96
N 1.07 -0.55 1.29
H 2.04 -0.66 1.50
C 1.23 -2.82 0.44
H -0.65 0.47 1.81
O -2.14 1.46 0.07
H 1.89 2.88 -0.65
C -2.72 -0.94 -1.57
H 1.17 -3.05 -0.62
O -0.77 -1.51 0.39
H 2.34 2.62 1.03
O -0.05 1.15 -0.72
H -0.14 2.58 0.76
H 0.79 -3.64 0.99
C 1.89 2.16 0.16
H -3.22 -0.86 -0.60

### CC(=O)NC[C@@H](C)OC(=O)CCl, C7H12ClNO3

Rotational constants (GHz): 1.013, 0.626, 0.451

24
CC(=O)NC[C@@H](C)OC(=O)CCl
H -0.74 0.44 1.85
N -1.52 -0.12 -0.67
H -0.74 0.95 -3.65
H 0.17 -2.45 2.29
H -1.99 1.55 -2.54
H -2.10 0.66 -0.46
H 2.45 0.06 -1.11
C 1.25 0.86 0.43
H 3.32 0.33 0.41
C -0.24 -1.51 2.65
H 0.42 -1.11 3.42
C -1.25 -1.07 0.39
H -1.22 -1.70 3.09
Cl 3.16 2.29 -0.87
C -0.36 -0.52 1.51
C 2.58 0.74 -0.27
C -0.97 1.20 -2.62
O 0.21 -0.78 -1.98
C -0.69 0.01 -1.75
H -2.19 -1.39 0.82
H -0.75 -1.93 -0.06
O 0.97 -0.33 0.99
O 0.53 1.82 0.44
H -0.30 2.00 -2.30